Computed bond dissociation enthalpies (gas phase, 298.15 K, machine-learned potential, ±0.5 kcal/mol):

**Nc1cccc2cc(C3CC3)[nH]c12**

bond  radicals formed                                    bond dissociation enthalpy (kcal/mol)
C-C   Nc1cccc2c[c][nH]c12 + [CH]1CC1                     119.8
C-H   Nc1cccc2[c]c(C3CC3)[nH]c12 + [H] (hydrogen atom)   119.6
C-H   Nc1cc[c]c2cc(C3CC3)[nH]c12 + [H] (hydrogen atom)   113.5
C-H   Nc1[c]ccc2cc(C3CC3)[nH]c12 + [H] (hydrogen atom)   113.4
C-H   Nc1c[c]cc2cc(C3CC3)[nH]c12 + [H] (hydrogen atom)   112.8
C-H   Nc1cccc2cc(C3[CH]C3)[nH]c12 + [H] (hydrogen atom)  108.6
C-N   [NH2] (amino radical) + [c]1cccc2cc(C3CC3)[nH]c12  103.4
C-H   Nc1cccc2cc([C]3CC3)[nH]c12 + [H] (hydrogen atom)   95.4
N-H   Nc1cccc2c1[N]C(C1CC1)=C2 + [H] (hydrogen atom)     84.3
N-H   [NH]c1cccc2cc(C3CC3)[nH]c12 + [H] (hydrogen atom)  83.9

**COc1[nH]ccc1NO**

bond  radicals formed                             bond dissociation enthalpy (kcal/mol)
C-H   COc1[nH]c[c]c1NO + [H] (hydrogen atom)      119.9
C-H   COc1[nH][c]cc1NO + [H] (hydrogen atom)      119.5
C-O   C[O] (methoxy radical) + ONc1[c][nH]cc1     99.8
C-H   [CH2]Oc1[nH]ccc1NO + [H] (hydrogen atom)    97.1
C-N   COc1[c]cc[nH]1 + [NH]O                      87.0
N-H   COC1=C(NO)C=C[N]1 + [H] (hydrogen atom)     75.0
O-H   COc1[nH]ccc1N[O] + [H] (hydrogen atom)      72.5
N-H   COc1[nH]ccc1[N]O + [H] (hydrogen atom)      70.7
N-O   COc1[nH]ccc1[NH] + [OH] (hydroxyl radical)  42.5
C-O   [CH3] (methyl radical) + [O]c1[nH]ccc1NO    38.7

**CSCC(C(=O)O)S(C)=O**

bond  radicals formed                               bond dissociation enthalpy (kcal/mol)
O-H   CSCC(C([O])=O)S(C)=O + [H] (hydrogen atom)    113.5
C-O   CSCC([C]=O)S(C)=O + [OH] (hydroxyl radical)   112.6
C-H   [CH2]S(=O)C(CSC)C(=O)O + [H] (hydrogen atom)  102.1
C-H   [CH2]SCC(C(=O)O)S(C)=O + [H] (hydrogen atom)  94.2
C-H   CSC[C](C(=O)O)S(C)=O + [H] (hydrogen atom)    91.7
C-H   CS[CH]C(C(=O)O)S(C)=O + [H] (hydrogen atom)   90.8
C-C   CSC[CH]S(C)=O + O=[C]O                        90.4
C-C   [CH2]SC + CS(=O)[CH]C(=O)O                    78.9
C-S   [CH3] (methyl radical) + CS(=O)C(C[S])C(=O)O  74.6
C-S   C[S] + [CH2]C(C(=O)O)S(C)=O                   71.2
C-S   CSCC([S]=O)C(=O)O + [CH3] (methyl radical)    58.4
C-S   CSC[CH]C(=O)O + C[S]=O                        46.3

**Cc1ccc(CCCN)cc1**

bond  radicals formed                             bond dissociation enthalpy (kcal/mol)
C-H   Cc1[c]cc(CCCN)cc1 + [H] (hydrogen atom)     112.2
C-H   Cc1c[c]c(CCCN)cc1 + [H] (hydrogen atom)     112.1
C-C   Cc1cc[c]cc1 + [CH2]CCN                      103.4
C-C   [CH3] (methyl radical) + NCCCc1cc[c]cc1     103.1
C-H   Cc1ccc(C[CH]CN)cc1 + [H] (hydrogen atom)    99.5
N-H   Cc1ccc(CCC[NH])cc1 + [H] (hydrogen atom)    99.3
C-H   Cc1ccc(CC[CH]N)cc1 + [H] (hydrogen atom)    91.9
C-H   [CH2]c1ccc(CCCN)cc1 + [H] (hydrogen atom)   89.2
C-H   Cc1ccc([CH]CCN)cc1 + [H] (hydrogen atom)    87.5
C-N   [CH2]CCc1ccc(C)cc1 + [NH2] (amino radical)  86.0
C-C   [CH2]Cc1ccc(C)cc1 + [CH2]N                  82.9
C-C   [CH2]c1ccc(C)cc1 + [CH2]CN                  77.7

**FC(F)(F)c1ccc2nc(Cl)[nH]c2c1**

bond  radicals formed                                       bond dissociation enthalpy (kcal/mol)
C-F   [F] (fluorine atom) + F[C](F)c1ccc2nc(Cl)[nH]c2c1     119.5
C-H   FC(F)(F)c1c[c]c2nc(Cl)[nH]c2c1 + [H] (hydrogen atom)  115.4
C-H   FC(F)(F)c1[c]c2[nH]c(Cl)nc2cc1 + [H] (hydrogen atom)  115.3
C-H   FC(F)(F)c1[c]cc2nc(Cl)[nH]c2c1 + [H] (hydrogen atom)  114.5
C-C   F[C](F)F + Clc1nc2cc[c]cc2[nH]1                       111.0
N-H   FC(F)(F)c1ccc2c(c1)[N]C(Cl)=N2 + [H] (hydrogen atom)  99.6
C-Cl  FC(F)(F)c1ccc2n[c][nH]c2c1 + [Cl] (chlorine atom)     98.6

**CC(C)c1ccc(N(C)C)cn1**

bond  radicals formed                                 bond dissociation enthalpy (kcal/mol)
C-H   CC(C)c1[c]cc(N(C)C)cn1 + [H] (hydrogen atom)    112.1
C-H   CC(C)c1c[c]c(N(C)C)cn1 + [H] (hydrogen atom)    110.5
C-H   CC(C)c1ccc(N(C)C)[c]n1 + [H] (hydrogen atom)    103.9
C-H   [CH2]C(C)c1ccc(N(C)C)cn1 + [H] (hydrogen atom)  102.0
C-C   C[CH]C (isopropyl radical) + CN(C)c1cc[c]nc1    98.4
C-N   CC(C)c1cc[c]cn1 + C[N]C                         94.5
C-H   [CH2]N(C)c1ccc(C(C)C)nc1 + [H] (hydrogen atom)  90.1
C-H   C[C](C)c1ccc(N(C)C)cn1 + [H] (hydrogen atom)    85.9
C-C   [CH3] (methyl radical) + C[CH]c1ccc(N(C)C)cn1   76.2
C-N   C[N]c1ccc(C(C)C)nc1 + [CH3] (methyl radical)    69.0